# Computed geometry (gas phase, Å, at the energy minimum)

## CS[C@H]1S[C@](S)(CCN[C@H]2CCSCO2)C[C@@H](SC)[C@@H]1C, C14H27NOS5

48
CS[C@H]1S[C@](S)(CCN[C@H]2CCSCO2)C[C@@H](SC)[C@@H]1C
C -2.1727 4.2907 -1.0908
S -2.5942 2.5514 -0.9152
C -1.6078 1.8566 -2.2788
S 0.1685 2.1629 -2.1974
C 0.6498 1.1821 -0.7256
S 0.7729 2.2419 0.7689
C 2.0683 0.6834 -1.0536
C 2.9014 0.0899 0.0831
N 2.4010 -1.1962 0.5718
C 1.9106 -1.2014 1.9078
C 1.2804 -2.5427 2.2407
C 0.6747 -2.5585 3.6381
S 1.9126 -2.2031 4.9076
C 2.5156 -0.6877 4.1250
O 2.9790 -0.8929 2.8176
C -0.3565 0.0452 -0.4790
C -0.9196 -0.5545 -1.7620
S -1.5985 -2.2162 -1.4767
C -2.7223 -1.9055 -0.1021
C -1.9404 0.3588 -2.4594
C -2.0319 0.0247 -3.9414
H -2.4811 4.6617 -2.0662
H -2.7157 4.8267 -0.3158
H -1.1023 4.4366 -0.9586
H -1.9063 2.3984 -3.1789
H -0.5185 2.6009 0.7432
H 1.9792 -0.0557 -1.8525
H 2.6296 1.5281 -1.4636
H 3.9109 -0.0461 -0.3061
H 2.9920 0.7970 0.9096
H 3.0919 -1.9246 0.4625
H 1.1636 -0.4031 2.0075
H 0.5041 -2.7447 1.4987
H 2.0437 -3.3189 2.1566
H -0.1315 -1.8251 3.7123
H 0.2600 -3.5363 3.8744
H 1.7107 0.0550 4.1286
H 3.3481 -0.3265 4.7223
H -1.1756 0.4208 0.1333
H 0.1598 -0.7335 0.0771
H -0.0958 -0.7471 -2.4553
H -3.2671 -2.8332 0.0579
H -3.4380 -1.1198 -0.3374
H -2.1826 -1.6513 0.8075
H -2.9183 0.1899 -1.9996
H -2.8457 0.5719 -4.4166
H -2.2078 -1.0411 -4.0791
H -1.0982 0.2912 -4.4404

Rotational constants (GHz): 0.318, 0.126, 0.112

## CS[C@H]1S[C@@](S)(CCN[C@H]2CCSCO2)C[C@@H](SC)[C@@H]1C, C14H27NOS5

48
CS[C@H]1S[C@@](S)(CCN[C@H]2CCSCO2)C[C@@H](SC)[C@@H]1C
C -1.2052 1.4553 3.8881
S -1.0705 3.1622 3.3278
C -0.8572 2.9314 1.5434
S 0.8560 2.3699 1.3364
C 0.9400 2.1343 -0.4640
S 0.9914 3.8256 -1.1724
C 2.2746 1.4315 -0.7579
C 2.3943 -0.0147 -0.2819
N 1.8118 -0.9410 -1.2505
C 1.6655 -2.2758 -0.7820
C 1.0027 -3.1443 -1.8383
C 0.7682 -4.5685 -1.3539
S 2.3197 -5.3731 -0.8921
C 2.8527 -4.0538 0.2225
O 2.9456 -2.8035 -0.4049
C -0.2620 1.3468 -0.9709
C -1.6276 1.9358 -0.6370
S -2.9086 1.0258 -1.5576
C -2.8358 -0.5975 -0.7791
C -1.9037 2.0279 0.8743
C -3.3070 2.5498 1.1615
H -2.1538 1.0112 3.5932
H -1.1540 1.4915 4.9736
H -0.3756 0.8606 3.5127
H -0.9395 3.9420 1.1363
H 0.8351 3.4580 -2.4544
H 3.0658 2.0326 -0.3066
H 2.4384 1.4682 -1.8387
H 3.4446 -0.2416 -0.0828
H 1.8604 -0.1420 0.6624
H 2.3536 -0.9405 -2.1067
H 1.0411 -2.2533 0.1240
H 1.6370 -3.1570 -2.7268
H 0.0500 -2.6815 -2.1030
H 0.3206 -5.1785 -2.1358
H 0.0933 -4.5762 -0.4952
H 2.1551 -4.0044 1.0658
H 3.8421 -4.3180 0.5847
H -0.1755 1.2428 -2.0549
H -0.1894 0.3400 -0.5595
H -1.7020 2.9416 -1.0610
H -3.1204 -0.5518 0.2705
H -1.8507 -1.0491 -0.8794
H -3.5582 -1.2158 -1.3072
H -1.7871 1.0251 1.2967
H -3.4826 2.6286 2.2320
H -4.0578 1.8991 0.7204
H -3.4351 3.5442 0.7285

Rotational constants (GHz): 0.287, 0.106, 0.102